Computed isomers (gas phase, 298.15 K, machine-learned potential, ±1.9 kJ/mol):

**C6H12OS**

{"isomer": "OCC[C@@H]1CCSC1", "relative_enthalpy_kj_per_mol": 0}
{"isomer": "CO[C@@H]1CCCSC1", "relative_enthalpy_kj_per_mol": 23}
{"isomer": "C[C@@H]1CCOCSC1", "relative_enthalpy_kj_per_mol": 37}
{"isomer": "C1COCCCSC1", "relative_enthalpy_kj_per_mol": 48}
{"isomer": "CCOC1(S)CCC1", "relative_enthalpy_kj_per_mol": 88}

**C10H11FO**

{"isomer": "O=CCCCc1ccc(F)cc1", "relative_enthalpy_kj_per_mol": 0}
{"isomer": "O/C(=C\\F)CCc1ccccc1", "relative_enthalpy_kj_per_mol": 32}